**Geometry, calculated (gas phase, Å, at the energy minimum)**

34
C11H21NO
H 0.7711 3.4914 -2.2403
H 2.0865 1.9699 -3.7372
H -1.8980 0.8393 -2.2778
C -0.8501 0.1538 -0.4531
H 0.4507 -3.2372 3.6418
H 1.7330 1.6685 -0.0204
H 2.0712 0.2245 -3.4649
C 2.0943 1.4787 -1.0323
C -1.6169 -1.4124 4.0006
O -0.7666 -2.1891 -0.0486
H -1.0338 1.1016 0.0339
H -1.0565 -0.5730 4.4182
C 0.1193 2.6528 -1.9931
H -0.6867 2.6345 -2.7263
H -1.6243 -2.2064 4.7449
H 0.6532 -0.7939 -1.6937
C -0.8667 -1.0591 0.4077
H -1.5557 -2.7161 2.2945
C -1.3555 0.0002 -1.8700
H -1.0106 0.1252 2.0626
H -1.7226 -0.9815 -2.1286
C 0.9263 1.3577 -2.0103
H 0.6464 1.0231 -4.1351
C 0.1064 0.1396 -1.6221
H 1.0656 -1.6004 3.3749
C 0.4513 -2.3953 2.9495
N -1.0007 -0.8250 1.7379
H -2.6429 -1.0919 3.8260
H 2.7555 2.2984 -1.3173
C -0.9693 -1.9003 2.7176
C 1.4651 1.1302 -3.4227
H 0.8923 -2.7190 2.0095
H -0.3114 2.8527 -1.0115
H 2.6799 0.5587 -1.0143
SMILES: CC(C)NC(=O)[C@@H]1C[C@H]1C(C)(C)C

33
C13H15N3O2
H 3.4357 0.0014 -1.6141
H 3.6164 2.3078 -0.7075
H 1.0883 -3.4331 3.0948
H -3.6557 -1.2701 3.4829
H 4.1722 2.2670 -2.3832
C -1.1056 0.3369 0.0324
H -1.4298 -2.2445 2.9041
H 2.5768 2.9105 -2.0098
C 1.1113 -0.5838 -0.6267
O 1.6406 -1.6341 -0.9772
O 0.5067 -3.4944 2.3335
N -4.5458 0.2785 2.4879
C 3.3049 2.1435 -1.7380
N 1.5667 0.6217 -1.0273
C -1.3363 -1.5191 2.1105
C -2.2715 0.3493 0.8317
C -3.3467 1.2451 0.6386
H -5.2700 1.8469 1.3457
H 1.1559 1.4466 -0.6277
C -0.0917 -0.5601 0.2640
C 2.3067 0.4929 -3.3612
H -3.3102 1.9763 -0.1578
H -1.0341 1.0288 -0.7976
C -2.3733 -0.5892 1.8794
H 1.2734 -2.6976 0.6849
H 3.1782 0.5424 -4.0134
C -0.2114 -1.5180 1.3204
C -4.4327 1.1744 1.4696
C -3.5526 -0.5592 2.6698
H 1.8624 -0.4958 -3.4526
H 1.5836 1.2382 -3.6946
N 0.8756 -2.3675 1.5579
C 2.7121 0.7583 -1.9192
SMILES: CC(C)NC(=O)c1cc2ccncc2cc1NO

37
C15H16N4O2
C -0.1375 -0.1142 -0.8112
H 3.0661 1.7376 5.6183
C 2.6785 1.5377 3.5258
C 5.2273 2.4317 3.1293
H 6.2308 2.7813 2.9273
C -4.7788 -1.6863 -2.5323
N 4.4906 2.1380 2.0572
H -0.5638 -0.6641 0.0167
H -3.2862 -3.2160 -2.5481
C -4.1086 -3.1122 -0.5646
H -2.5017 -1.1098 -0.6876
H 3.1604 1.5832 0.2558
C 4.7664 2.3070 4.4314
O -1.7356 -1.6094 -3.6919
C 1.4491 1.4818 -1.6085
C 0.9019 0.7721 -0.5433
C 3.2479 1.7020 2.2622
H -4.4175 -1.2126 -3.4423
C 0.0784 0.4634 -3.1161
N 2.5781 1.4324 1.0627
H -4.9406 -3.7871 -0.7563
H -3.3009 -3.6798 -0.1057
H 2.2258 2.2205 -1.4501
H 1.6701 1.1762 3.6243
C -0.5627 -0.2778 -2.1198
H -5.5957 -2.3588 -2.7926
N -2.5187 -1.5923 -1.5688
N 1.0532 1.3381 -2.8764
H -4.4510 -2.3577 0.1467
O 0.5812 0.6011 1.7926
H 5.4059 2.5563 5.2644
H -5.1684 -0.9183 -1.8624
H -0.2279 0.3327 -4.1447
C 1.3252 0.9247 0.8833
C 3.4677 1.8512 4.6214
C -1.6542 -1.2141 -2.5396
C -3.6548 -2.4586 -1.8571
SMILES: CC(C)NC(=O)c1cncc(C(=O)Nc2ccccn2)c1

26
C7H10F3N5O
H 3.0546 -1.2040 -1.1167
F -4.1906 -1.9098 4.0053
C 2.9846 -0.6310 -2.0386
H -2.5742 0.0797 3.7695
H 3.2239 1.6867 -3.5058
C 2.2539 1.5708 -3.0266
O 1.8872 0.1429 0.9455
N -2.1493 0.0105 1.7535
H 0.2467 0.7428 -1.6716
H 3.9834 -0.5336 -2.4631
H 2.3597 -1.1753 -2.7476
C 0.9618 0.3274 0.1788
C -3.3614 -1.7346 2.9744
C -3.0434 -0.2560 2.8503
F -3.9562 -2.1991 1.8789
H -3.9696 0.2809 2.6705
C -0.4616 0.2448 0.6252
N -0.8325 -0.0501 1.8620
N 1.0873 0.6303 -1.1283
H 3.0358 1.2626 -1.0489
N -1.5194 0.4736 -0.1897
C 2.3942 0.7440 -1.7618
N -2.5882 0.3215 0.5410
H 1.8555 2.5604 -2.8087
H 1.5884 1.0759 -3.7363
F -2.2706 -2.4612 3.1885
SMILES: CC(C)NC(=O)c1nnn(CC(F)(F)F)n1

40
C13H22BrFN2O
H 2.5914 -1.7728 0.2223
H -1.9182 -0.2878 0.2359
N -0.3222 1.3176 -1.1445
C -1.0327 -1.4869 -1.2951
H 0.6315 -2.7230 -1.0820
H -0.2134 4.7113 -1.2402
H 2.0059 3.6499 -1.8497
H -0.1211 2.7245 -2.7084
H -0.3321 3.6648 0.1839
C 0.4602 -2.4444 1.8627
H -3.7029 -1.7418 -0.6951
C 2.3226 -0.9742 2.2208
F -1.8489 0.8460 -2.8505
H -3.5378 -0.9489 -2.2650
H -0.0906 -0.6025 1.0257
Br 1.1081 -4.2619 1.3071
C -0.5633 3.7452 -0.8784
H 0.3136 0.5890 -1.4483
C 0.1193 2.6247 -1.6447
H -2.3446 1.6907 -1.1091
O 2.0854 -1.6734 4.9425
H 1.8928 2.6100 -0.4241
N 1.3225 -1.8629 2.8170
H 2.2091 0.0231 2.6444
H -4.1279 -0.0373 -0.8749
C 0.5112 -1.4544 0.6998
H -1.2366 -1.9111 -2.2721
H 2.1230 1.9006 -2.0303
C 1.3118 -2.1552 4.1448
H 0.5213 -2.8673 4.4219
C -3.4294 -0.8120 -1.1908
C 1.6263 2.6997 -1.4781
C -1.9956 -0.4246 -0.8436
C 0.0334 -1.9417 -0.6282
H 2.1341 -0.0631 0.2401
C -1.6422 0.9309 -1.4488
H -1.6451 3.7237 -0.9983
H 3.3262 -1.3265 2.4504
C 1.9846 -1.0227 0.7295
H -0.5294 -2.6552 2.2516
SMILES: CC(C)N[C@@H](F)[C@@H](C)/C=C\[C@@H]1CCN(C=O)[C@@H]1Br

40
C13H22BrFN2O
H -3.2882 2.3003 -0.2732
O 5.0789 1.4832 -0.5149
H 0.8109 1.8867 1.1909
C -2.9667 1.8112 0.6464
H 0.0967 -0.3837 3.0615
H -2.2655 0.4812 -1.6349
H -2.4792 -1.0369 -3.2650
F -3.1192 -0.8058 -0.3675
H 3.5687 2.6210 1.6348
H 2.4160 0.3003 3.2248
H -0.9019 -0.2918 -3.5795
C -1.9699 -0.0414 -0.7266
C -1.7245 0.9591 0.4030
H -2.7600 2.5801 1.3889
C -1.6110 -3.1103 -1.6872
H 1.4017 0.2120 -0.4555
H -0.5098 -1.2650 -0.1103
H -3.7877 1.1945 1.0068
C 3.4498 1.5489 1.7884
H -0.9142 1.6000 0.0507
C -1.4080 -1.2260 -3.3382
H 3.6284 0.3743 -1.4159
H -1.2534 -1.9218 -4.1611
C -1.3044 0.2438 1.6528
H -1.2193 -3.5280 -0.7596
C 4.0056 0.9225 -0.5410
C -0.0730 0.2106 2.1714
H -2.6724 -2.9131 -1.5511
H 1.9710 2.0060 3.3373
C 1.8995 0.2412 0.5076
H 0.1828 -2.0900 -2.2218
N 3.1361 0.9147 0.5055
Br 2.1234 -1.7224 0.9206
N -0.8425 -0.8414 -0.9688
H -2.0847 -0.3245 2.1470
C -0.8657 -1.8313 -2.0548
C 1.1225 0.9319 1.6275
H -1.4882 -3.8569 -2.4722
H 4.3854 1.1600 2.1849
C 2.2320 1.2069 2.6482
SMILES: CC(C)N[C@@H](F)[C@@H](C)/C=C\[C@H]1CCN(C=O)[C@H]1Br